Heats of reaction, computed (isolated molecules, 298.15 K, machine-learned potential, ±0.4 kcal/mol)

reaction: type | heat of reaction (kcal/mol)
- C=C=CF + O -> OCC=CF: addition of water to the C=C bond | -23.5